## Conformers (calculated, isolated molecules, atoms numbered as in the SMILES, hydrogens last, from a machine-learned potential, ±0.1 kcal/mol)

### O=[N+]([O-])[C@@H]1C=C[C@@H](C(F)F)C=C1

| conformer | shape | ΔE (kcal/mol) |
| --- | --- | --- |
| 1 | O1-N2-C4-C5 -119°; C6-C7-C8-F9 -59° | 0.00 |
| 2 | O1-N2-C4-C5 -110°; C6-C7-C8-F9 58° | 0.79 |

### O=[N+]([O-])[C@@H]1C=C[C@@H](C2CCC2)C=C1

| conformer | shape | ΔE (kcal/mol) |
| --- | --- | --- |
| 1 | O1-N2-C4-C5 69°; C6-C7-C8-C9 -170° | 0.00 |
| 2 | O1-N2-C4-C5 -118°; C6-C7-C8-C9 56° | 0.94 |
| 3 | O1-N2-C4-C5 55°; C6-C7-C8-C9 -68° | 1.26 |
| 4 | O1-N2-C4-C5 -118°; C6-C7-C8-C9 175° | 1.48 |

### O=[N+]([O-])[C@@H]1C=C[C@H](Oc2ccccc2)C=C1

| conformer | shape | ΔE (kcal/mol) |
| --- | --- | --- |
| 1 | O1-N2-C4-C5 -67°; C6-C7-O8-C9 79°; C7-O8-C9-C10 179° | 0.00 |
| 2 | O1-N2-C4-C5 -67°; C6-C7-O8-C9 160°; C7-O8-C9-C10 179° | 0.00 |
| 3 | O1-N2-C4-C5 -63°; C6-C7-O8-C9 77°; C7-O8-C9-C10 -178° | 0.01 |
| 4 | O1-N2-C4-C5 -85°; C6-C7-O8-C9 -60°; C7-O8-C9-C10 170° | 0.11 |
| 5 | O1-N2-C4-C5 -149°; C6-C7-O8-C9 -66°; C7-O8-C9-C10 -176° | 0.12 |

### O=[N+]([O-])[C@@H]1C=C[C@@H](Oc2ccccc2)C=C1

| conformer | shape | ΔE (kcal/mol) |
| --- | --- | --- |
| 1 | O1-N2-C4-C5 86°; C6-C7-O8-C9 -159°; C7-O8-C9-C10 180° | 0.00 |
| 2 | O1-N2-C4-C5 -103°; C6-C7-O8-C9 -162°; C7-O8-C9-C10 6° | 0.04 |
| 3 | O1-N2-C4-C5 -166°; C6-C7-O8-C9 69°; C7-O8-C9-C10 172° | 1.20 |
| 4 | O1-N2-C4-C5 -169°; C6-C7-O8-C9 59°; C7-O8-C9-C10 87° | 1.43 |
| 5 | O1-N2-C4-C5 -123°; C6-C7-O8-C9 59°; C7-O8-C9-C10 88° | 1.98 |

### O=[N+]([O-])[C@@H]1C=C[C@@H](c2ccco2)C=C1

| conformer | shape | ΔE (kcal/mol) |
| --- | --- | --- |
| 1 | O1-N2-C4-C5 -117°; C6-C7-C8-C9 -117° | 0.00 |
| 2 | O1-N2-C4-C5 -118°; C6-C7-C8-C9 64° | 0.60 |

### O=[N+]([O-])c1ccc([C@@H]2C=C[C@H]([C@H]3CO3)C=C2)cc1

| conformer | shape | ΔE (kcal/mol) |
| --- | --- | --- |
| 1 | O1-N2-C4-C5 180°; C6-C7-C8-C9 -117°; C10-C11-C12-C13 -141° | 0.00 |
| 2 | O1-N2-C4-C5 180°; C6-C7-C8-C9 -115°; C10-C11-C12-C13 92° | 0.20 |
| 3 | O1-N2-C4-C5 -179°; C6-C7-C8-C9 65°; C10-C11-C12-C13 93° | 0.21 |
| 4 | O1-N2-C4-C5 0°; C6-C7-C8-C9 -136°; C10-C11-C12-C13 92° | 0.32 |